# Conformers (computed, isolated molecules, atoms numbered as in the SMILES, hydrogens last, ±0.1 kcal/mol)

## CC(=O)Nc1ccc(N)c(Cl)c1

conformer: shape, relative energy (kcal/mol)
1: C1-C2-N4-C5 -176°; C2-N4-C5-C6 175°; C7-C8-N9-H19 -29°, 0.00
2: C1-C2-N4-C5 1°; C2-N4-C5-C6 122°; C7-C8-N9-H19 -161°, 1.92

## COC[C@H](C)c1cccc([C@@H](S)CC(C)C)c1

1: C1-O2-C3-C4 180°; O2-C3-C4-C5 -60°; C3-C4-C6-C7 -111°; C9-C10-C11-S12 -58°; C10-C11-S12-H31 -47°, 0.00
2: C1-O2-C3-C4 -179°; O2-C3-C4-C5 -59°; C3-C4-C6-C7 -107°; C9-C10-C11-S12 119°; C10-C11-S12-H31 -49°, 1.23
3: C1-O2-C3-C4 66°; O2-C3-C4-C5 175°; C3-C4-C6-C7 -124°; C9-C10-C11-S12 126°; C10-C11-S12-H31 -42°, 1.30
4: C1-O2-C3-C4 174°; O2-C3-C4-C5 60°; C3-C4-C6-C7 -102°; C9-C10-C11-S12 -54°; C10-C11-S12-H31 175°, 1.31
5: C1-O2-C3-C4 68°; O2-C3-C4-C5 176°; C3-C4-C6-C7 -119°; C9-C10-C11-S12 118°; C10-C11-S12-H31 176°, 1.52

## O=C(OC(F)(F)F)C(=O)c1ccccc1

1: O1-C2-O3-C4 1°; C2-O3-C4-F5 -180°; O1-C2-C8-O9 -126°; C2-C8-C10-C11 6°, 0.00
2: O1-C2-O3-C4 -170°; C2-O3-C4-F5 -85°; O1-C2-C8-O9 -114°; C2-C8-C10-C11 -176°, 3.42

## C=C[C@H]1[C@H](N)C[C@H](P(C)C)c2snnc2C[C@H]1S(N)(=O)=O

1: C1-C2-C3-C4 109°; C3-C4-N5-H27 54°; C6-C7-P8-C9 69°; C16-C17-S18-N19 -66°; C17-S18-N19-H41 -105°, 0.00
2: C1-C2-C3-C4 114°; C3-C4-N5-H27 176°; C6-C7-P8-C9 165°; C16-C17-S18-N19 -62°; C17-S18-N19-H41 -113°, 0.09
3: C1-C2-C3-C4 119°; C3-C4-N5-H27 -51°; C6-C7-P8-C9 66°; C16-C17-S18-N19 -44°; C17-S18-N19-H41 -141°; hydrogen bond N19-H···N14 2.09 Å, 0.14
4: C1-C2-C3-C4 117°; C3-C4-N5-H27 178°; C6-C7-P8-C9 176°; C16-C17-S18-N19 -46°; C17-S18-N19-H41 -141°; hydrogen bond N19-H···N14 2.08 Å, 1.00
5: C1-C2-C3-C4 -41°; C3-C4-N5-H27 57°; C6-C7-P8-C9 69°; C16-C17-S18-N19 54°; C17-S18-N19-H41 -118°, 1.67

## C=C[C@H]1[C@@H](N)C[C@H](P(C)C)c2snnc2C[C@@H]1S(N)(=O)=O

1: C1-C2-C3-C4 107°; C3-C4-N5-H27 58°; C6-C7-P8-C9 164°; C16-C17-S18-N19 -65°; C17-S18-N19-H41 93°, 0.00
2: C1-C2-C3-C4 -132°; C3-C4-N5-H27 179°; C6-C7-P8-C9 64°; C16-C17-S18-N19 165°; C17-S18-N19-H41 128°, 0.75
3: C1-C2-C3-C4 -139°; C3-C4-N5-H27 -68°; C6-C7-P8-C9 59°; C16-C17-S18-N19 39°; C17-S18-N19-H41 140°, 1.21
4: C1-C2-C3-C4 126°; C3-C4-N5-H27 -163°; C6-C7-P8-C9 69°; C16-C17-S18-N19 -60°; C17-S18-N19-H41 137°, 1.51
5: C1-C2-C3-C4 113°; C3-C4-N5-H27 -171°; C6-C7-P8-C9 66°; C16-C17-S18-N19 28°; C17-S18-N19-H41 144°; hydrogen bond N19-H···N14 2.30 Å, 1.83

## C=C[C@H]1[C@@H](N)C[C@@H](P(C)C)c2snnc2C[C@H]1S(N)(=O)=O

1: C1-C2-C3-C4 106°; C3-C4-N5-H27 58°; C6-C7-P8-C9 -178°; C16-C17-S18-N19 57°; C17-S18-N19-H41 -133°, 0.00
2: C1-C2-C3-C4 98°; C3-C4-N5-H27 56°; C6-C7-P8-C9 -166°; C16-C17-S18-N19 -65°; C17-S18-N19-H41 124°, 0.15
3: C1-C2-C3-C4 97°; C3-C4-N5-H27 -60°; C6-C7-P8-C9 80°; C16-C17-S18-N19 174°; C17-S18-N19-H41 131°, 0.37
4: C1-C2-C3-C4 104°; C3-C4-N5-H27 56°; C6-C7-P8-C9 -168°; C16-C17-S18-N19 58°; C17-S18-N19-H41 103°, 0.41
5: C1-C2-C3-C4 106°; C3-C4-N5-H27 64°; C6-C7-P8-C9 82°; C16-C17-S18-N19 57°; C17-S18-N19-H41 -134°, 1.30